Interaction energies, computed (gas phase, molecules kept rigid in the shapes that they have in contact, zero with the same shapes far apart, ±0.1 kcal/mol)

CCC(C)(C)C and c1ccsc1 (thiophene), C···S

| distance (Å) | interaction energy (kcal/mol) |
| --- | --- |
| 3.53 | -1.4 |
| 3.73 | -2.7 |
| 3.93 | -3.0 |
| 4.13 | -2.8 |
| 4.33 | -2.5 |
| 4.63 | -1.9 |
| 4.93 | -1.4 |
| 5.43 | -0.8 |
| 5.93 | -0.5 |
| 6.93 | -0.2 |
| 7.93 | -0.1 |
| 9.93 | 0.0 |

C[NH3+] (methylammonium) and N#Cc1ccccc1 (benzonitrile), H···N

| distance (Å) | interaction energy (kcal/mol) |
| --- | --- |
| 1.31 | -16.2 |
| 1.51 | -25.4 |
| 1.71 | -27.4 |
| 1.91 | -26.3 |
| 2.11 | -24.0 |
| 2.41 | -20.2 |
| 2.71 | -16.9 |
| 3.21 | -12.9 |
| 3.71 | -10.1 |
| 4.71 | -6.8 |
| 5.71 | -4.9 |
| 7.71 | -3.0 |

C1CO1 (ethylene oxide) and c1ccc2ccccc2c1 (naphthalene), C···C

| distance (Å) | interaction energy (kcal/mol) |
| --- | --- |
| 3.05 | -1.7 |
| 3.25 | -3.7 |
| 3.45 | -4.2 |
| 3.65 | -3.9 |
| 3.85 | -3.4 |
| 4.15 | -2.6 |
| 4.45 | -2.0 |
| 4.95 | -1.2 |
| 5.45 | -0.7 |
| 6.45 | -0.3 |
| 7.45 | -0.1 |
| 9.45 | 0.0 |

C/N=C(/C)SC and COC=O (methyl formate), S···C

| distance (Å) | interaction energy (kcal/mol) |
| --- | --- |
| 3.22 | -3.7 |
| 3.42 | -5.8 |
| 3.62 | -6.3 |
| 3.82 | -6.0 |
| 4.02 | -5.3 |
| 4.32 | -4.3 |
| 4.62 | -3.3 |
| 5.12 | -2.0 |
| 5.62 | -1.3 |
| 6.62 | -0.6 |
| 7.62 | -0.3 |
| 9.62 | -0.1 |

c1cc[nH+]cc1 (pyridinium) and C1CCCCC1 (cyclohexane), H···C

| distance (Å) | interaction energy (kcal/mol) |
| --- | --- |
| 1.82 | -3.7 |
| 2.02 | -6.9 |
| 2.22 | -7.7 |
| 2.42 | -7.3 |
| 2.62 | -6.4 |
| 2.92 | -5.1 |
| 3.22 | -3.9 |
| 3.72 | -2.5 |
| 4.22 | -1.6 |
| 5.22 | -0.8 |
| 6.22 | -0.4 |
| 8.22 | -0.2 |

N#CCSCBr and C1CCOC1 (tetrahydrofuran), H···O

| distance (Å) | interaction energy (kcal/mol) |
| --- | --- |
| 1.75 | -3.2 |
| 1.95 | -6.0 |
| 2.15 | -6.7 |
| 2.35 | -6.3 |
| 2.55 | -5.6 |
| 2.85 | -4.3 |
| 3.15 | -3.3 |
| 3.65 | -2.0 |
| 4.15 | -1.2 |
| 5.15 | -0.4 |
| 6.15 | -0.2 |
| 8.15 | 0.0 |